Conformers, computed (isolated molecules, atoms numbered as in the SMILES, hydrogens last, from a machine-learned potential, ±0.1 kcal/mol)

C/C(=C\c1ccc(C)cc1)P(C)C

| conformer | shape | energy above the lowest (kcal/mol) |
| --- | --- | --- |
| 1 | C2-C3-C4-C5 144°; C1-C2-P11-C12 165° | 0.00 |
| 2 | C2-C3-C4-C5 -144°; C1-C2-P11-C12 -42° | 0.00 |
| 3 | C2-C3-C4-C5 142°; C1-C2-P11-C12 -174° | 0.34 |
| 4 | C2-C3-C4-C5 141°; C1-C2-P11-C12 19° | 2.29 |

C/C(=C\c1ccc(C)cc1)[S@@](C)=O

| conformer | shape | energy above the lowest (kcal/mol) |
| --- | --- | --- |
| 1 | C2-C3-C4-C5 -31°; C1-C2-S11-C12 70° | 0.00 |
| 2 | C2-C3-C4-C5 151°; C1-C2-S11-C12 70° | 0.01 |
| 3 | C2-C3-C4-C5 -154°; C1-C2-S11-C12 75° | 0.76 |
| 4 | C2-C3-C4-C5 154°; C1-C2-S11-C12 -77° | 1.49 |

C/C(=C/c1ccc(C)cc1)c1ccc(N)cc1

| conformer | shape | energy above the lowest (kcal/mol) |
| --- | --- | --- |
| 1 | C2-C3-C4-C5 -37°; C1-C2-C11-C12 128°; C13-C14-N15-H31 -155° | 0.00 |
| 2 | C2-C3-C4-C5 -37°; C1-C2-C11-C12 -51°; C13-C14-N15-H31 -27° | 0.00 |
| 3 | C2-C3-C4-C5 -143°; C1-C2-C11-C12 -128°; C13-C14-N15-H31 -157° | 0.02 |
| 4 | C2-C3-C4-C5 38°; C1-C2-C11-C12 -129°; C13-C14-N15-H31 155° | 0.03 |

C/C(=C\c1ccc(C)cc1)c1ccc(N)cc1

| conformer | shape | energy above the lowest (kcal/mol) |
| --- | --- | --- |
| 1 | C2-C3-C4-C5 -41°; C1-C2-C11-C12 30°; C13-C14-N15-H31 27° | 0.00 |
| 2 | C2-C3-C4-C5 36°; C1-C2-C11-C12 147°; C13-C14-N15-H31 27° | 0.01 |
| 3 | C2-C3-C4-C5 -140°; C1-C2-C11-C12 38°; C13-C14-N15-H31 -156° | 0.11 |
| 4 | C2-C3-C4-C5 139°; C1-C2-C11-C12 -36°; C13-C14-N15-H31 -155° | 0.12 |

C/C(=C/c1ccc(Cl)cc1)C(C)C

| conformer | shape | energy above the lowest (kcal/mol) |
| --- | --- | --- |
| 1 | C2-C3-C4-C5 -137°; C1-C2-C11-C12 72° | 0.00 |
| 2 | C2-C3-C4-C5 -48°; C1-C2-C11-C12 52° | 0.02 |
| 3 | C2-C3-C4-C5 -89°; C1-C2-C11-C12 -61° | 1.07 |
| 4 | C2-C3-C4-C5 -106°; C1-C2-C11-C12 89° | 3.16 |
| 5 | C2-C3-C4-C5 -111°; C1-C2-C11-C12 90° | 3.16 |

C/C(=C\c1ccc(Cl)cc1)C(N)=O

| conformer | shape | energy above the lowest (kcal/mol) |
| --- | --- | --- |
| 1 | C2-C3-C4-C5 37°; C1-C2-C11-N12 -155°; C2-C11-N12-H22 23° | 0.00 |
| 2 | C2-C3-C4-C5 40°; C1-C2-C11-N12 -8°; C2-C11-N12-H22 -174° | 0.21 |